A distorted molecule: computed positions (Å), displacements from the relaxed shape (Å), forces (eV/Å, ±0.009) and work on the way back, half of force times distance (eV); atoms in the order of the SMILES, hydrogens last

N#CCCC(=O)OCc1ccc(C#N)cc1:

atom x y z dx dy dz Fx Fy Fz work
N1 4.051 1.716 -4.417 -0.049 0.139 -0.157 -3.001 -5.133 5.598 0.723
C2 3.559 0.919 -3.577 0.041 0.083 0.013 1.782 3.932 -4.681 -0.169
C3 2.678 -0.040 -2.790 -0.072 0.038 -0.045 2.283 -1.200 2.640 0.164
C4 1.247 0.471 -2.666 -0.078 0.042 -0.114 2.088 -4.684 1.892 0.288
C5 0.460 -0.475 -1.771 -0.080 0.026 -0.106 1.799 -2.975 0.385 0.131
O6 0.959 -1.497 -1.237 -0.036 -0.036 -0.138 -1.447 2.570 -0.987 -0.048
O7 -0.788 -0.100 -1.696 -0.046 0.015 -0.109 -2.047 -0.619 1.054 0.015
C8 -1.720 -0.930 -0.757 -0.143 -0.024 -0.044 6.363 -0.805 1.683 0.482
C9 -1.401 -0.407 0.710 0.045 0.042 0.000 -11.434 7.560 -10.528 0.099
C10 -2.224 0.712 1.162 -0.093 0.023 0.025 2.103 -2.758 -3.494 0.173
C11 -1.869 1.038 2.425 0.135 -0.103 -0.017 -6.811 8.918 0.925 0.927
C12 -1.336 0.438 3.458 -0.152 -0.009 0.126 3.544 -7.280 -5.447 0.580
C13 -1.016 0.822 4.672 0.035 -0.085 -0.012 0.765 4.384 9.730 0.231
N14 -0.894 1.314 5.796 0.052 0.030 0.021 -0.302 -2.649 -5.443 0.105
C15 -0.592 -0.878 2.783 -0.097 -0.185 -0.132 1.230 4.897 12.513 1.338
C16 -0.758 -0.989 1.541 -0.131 0.146 -0.065 10.044 -12.146 1.060 1.579
H17 2.733 -1.062 -3.207 -0.011 0.001 -0.002 0.098 0.641 -0.109 0.000
H18 3.058 -0.224 -1.622 -0.192 -0.045 0.162 -0.472 0.719 -3.171 0.228
H19 0.919 0.453 -3.608 0.113 -0.073 -0.104 -2.155 1.259 -3.251 -0.001
H20 1.450 1.238 -2.075 0.130 -0.180 0.019 -0.511 4.620 1.527 0.435
H21 -2.658 -0.714 -1.093 -0.074 0.024 -0.008 -2.328 0.418 -0.803 -0.094
H22 -1.325 -2.022 -0.849 -0.015 -0.068 -0.030 -1.136 1.902 0.008 0.056
H23 -2.898 1.202 0.389 -0.131 -0.020 -0.054 0.969 -0.176 1.736 0.109
H24 -2.528 2.161 2.715 0.007 0.141 -0.060 2.069 -2.994 -0.434 0.191
H25 0.227 -1.180 3.651 0.089 0.041 0.038 -2.147 -0.331 -3.080 0.161
H26 -0.101 -1.919 1.122 -0.017 0.087 -0.147 -1.342 1.930 0.677 -0.046

Sum of the work: 7.655 eV. Energy above the relaxed shape: 8.234 eV